## Bond dissociation enthalpies of [SiH3]CCCBr, calculated (gas phase, 298.15 K, from a machine-learned potential, ±0.017 eV)

| bond | radicals formed | bond dissociation enthalpy (eV) |
| --- | --- | --- |
| C-Br | [CH2]CC[SiH3] + [Br] (bromine atom) | 3.103 |
| C-C | [CH2][SiH3] + [CH2]CBr | 3.664 |
| C-Si | [SiH3] + [CH2]CCBr | 3.723 |
| C-C | [CH2]C[SiH3] + [CH2]Br | 3.796 |
| Si-H | [SiH2]CCCBr + [H] (hydrogen atom) | 4.020 |
| C-H | [SiH3]C[CH]CBr + [H] (hydrogen atom) | 4.074 |
| C-H | [SiH3][CH]CCBr + [H] (hydrogen atom) | 4.254 |
| C-H | [SiH3]CC[CH]Br + [H] (hydrogen atom) | 4.289 |